# Conformers, calculated (gas phase, atoms numbered as in the SMILES, hydrogens last, ±0.1 kcal/mol)

## CC[C@H]1CCc2nccc(C(F)(F)F)c21

conformer,shape,relative energy (kcal/mol)
1,C1-C2-C3-C4 72°; C9-C10-C11-F12 -140°,0.00
2,C1-C2-C3-C4 -58°; C9-C10-C11-F12 -144°,0.19
3,C1-C2-C3-C4 59°; C9-C10-C11-F12 -18°,0.95
4,C1-C2-C3-C4 -177°; C9-C10-C11-F12 -164°,1.19
5,C1-C2-C3-C4 131°; C9-C10-C11-F12 -125°,4.62

## CC[C@H]1CCc2ncccc21

conformer,shape,relative energy (kcal/mol)
1,C1-C2-C3-C4 62°,0.00
2,C1-C2-C3-C4 -179°,0.36
3,C1-C2-C3-C4 160°,1.32